## Electron affinities of radicals (calculated, isolated molecules, 298.15 K, from a machine-learned potential, ±3 kJ/mol)

radical                                  anion                                     electron affinity (kJ/mol)
CCOC1=CC=C[N]1                           CCOc1ccc[n-]1                             167
[CH2]C(=O)c1cccc(NC(=O)c2cccc(OCC)n2)c1  [CH2-]C(=O)c1cccc(NC(=O)c2cccc(OCC)n2)c1  214
CCOc1cccc(OC(=O)c2cccnc2[NH])c1          CCOc1cccc(OC(=O)c2cccnc2[NH-])c1          262
CCOc1cccc2c(C(=O)Oc3nccnc3[NH])cccc12    CCOc1cccc2c(C(=O)Oc3nccnc3[NH-])cccc12    262
CCOc1cccc([N]c2ccnnn2)c1                 CCOc1cccc([N-]c2ccnnn2)c1                 285
CCOc1cccc(C(=O)[N]c2cccc(C(C)=O)c2)n1    CCOc1cccc(C(=O)[N-]c2cccc(C(C)=O)c2)n1    319
CCOc1cccc([N]S(=O)(=O)c2nnn[nH]2)c1      CCOc1cccc([N-]S(=O)(=O)c2nnn[nH]2)c1      355
CCOc1ccc2noc(C(=O)OB(O)O)c2c1B([O])O     CCOc1ccc2noc(C(=O)OB(O)O)c2c1B([O-])O     399
CCOc1ccc2noc(C(=O)OB([O])O)c2c1B(O)O     CCOc1ccc2noc(C(=O)OB([O-])O)c2c1B(O)O     434
CCOc1cccc(NS(=O)(=O)C2=NN=N[N]2)c1       CCOc1cccc(NS(=O)(=O)c2nnn[n-]2)c1         493